## Conformers (computed, gas phase, atoms numbered as in the SMILES, hydrogens last, ±0.1 kcal/mol)

### O=C(O)CC(=O)Nc1cccc(Br)c1

{"conformer": "1", "shape": "O1-C2-O3-H15 1°; O1-C2-C4-C5 26°; C2-C4-C5-O6 162°; C4-C5-N7-C8 -178°; C5-N7-C8-C9 1°; hydrogen bond N7-H···O1 1.90 Å", "energy_above_the_lowest_kcal_per_mol": 0.00}
{"conformer": "2", "shape": "O1-C2-O3-H15 0°; O1-C2-C4-C5 -1°; C2-C4-C5-O6 -180°; C4-C5-N7-C8 -180°; C5-N7-C8-C9 179°; hydrogen bond N7-H···O1 1.88 Å", "energy_above_the_lowest_kcal_per_mol": 0.09}
{"conformer": "3", "shape": "O1-C2-O3-H15 -174°; O1-C2-C4-C5 149°; C2-C4-C5-O6 43°; C4-C5-N7-C8 -179°; C5-N7-C8-C9 8°; hydrogen bond O3-H···O6 1.77 Å", "energy_above_the_lowest_kcal_per_mol": 1.89}
{"conformer": "4", "shape": "O1-C2-O3-H15 -179°; O1-C2-C4-C5 179°; C2-C4-C5-O6 1°; C4-C5-N7-C8 180°; C5-N7-C8-C9 0°; hydrogen bond O3-H···O6 1.69 Å", "energy_above_the_lowest_kcal_per_mol": 2.36}

### O=C(O)CC(=O)Nc1cccc(C2CC2)c1

{"conformer": "1", "shape": "O1-C2-O3-H17 1°; O1-C2-C4-C5 33°; C2-C4-C5-O6 157°; C4-C5-N7-C8 -179°; C5-N7-C8-C9 2°; hydrogen bond N7-H···O1 1.93 Å", "energy_above_the_lowest_kcal_per_mol": 0.00}
{"conformer": "2", "shape": "O1-C2-O3-H17 174°; O1-C2-C4-C5 -150°; C2-C4-C5-O6 -40°; C4-C5-N7-C8 176°; C5-N7-C8-C9 -174°; hydrogen bond O3-H···O6 1.74 Å", "energy_above_the_lowest_kcal_per_mol": 0.56}
{"conformer": "3", "shape": "O1-C2-O3-H17 0°; O1-C2-C4-C5 4°; C2-C4-C5-O6 177°; C4-C5-N7-C8 180°; C5-N7-C8-C9 0°; hydrogen bond N7-H···O1 1.89 Å", "energy_above_the_lowest_kcal_per_mol": 1.02}
{"conformer": "4", "shape": "O1-C2-O3-H17 0°; O1-C2-C4-C5 -12°; C2-C4-C5-O6 -172°; C4-C5-N7-C8 179°; C5-N7-C8-C9 -179°; hydrogen bond N7-H···O1 1.89 Å", "energy_above_the_lowest_kcal_per_mol": 1.05}